Conformers (calculated, isolated molecules, atoms numbered as in the SMILES, hydrogens last, ±0.1 kcal/mol)

**CC(=O)OC/C=N\CCO**

conformer: shape | energy above the lowest (kcal/mol)
- 1: C1-C2-O4-C5 -180°; C2-O4-C5-C6 68°; O4-C5-C6-N7 -157°; C6-N7-C8-C9 96°; N7-C8-C9-O10 -74°; hydrogen bond O10-H···O3 2.05 Å | 0.00
- 2: C1-C2-O4-C5 -179°; C2-O4-C5-C6 75°; O4-C5-C6-N7 -179°; C6-N7-C8-C9 -170°; N7-C8-C9-O10 -57°; hydrogen bond O10-H···N7 2.29 Å | 1.50
- 3: C1-C2-O4-C5 178°; C2-O4-C5-C6 -67°; O4-C5-C6-N7 -62°; C6-N7-C8-C9 121°; N7-C8-C9-O10 58°; hydrogen bond O10-H···N7 2.29 Å | 2.61
- 4: C1-C2-O4-C5 -180°; C2-O4-C5-C6 -70°; O4-C5-C6-N7 -71°; C6-N7-C8-C9 147°; N7-C8-C9-O10 57°; hydrogen bond O10-H···N7 2.26 Å | 2.83

**CC(=O)OC/C=N/CCc1ccccc1**

- 1: C1-C2-O4-C5 175°; C2-O4-C5-C6 -93°; O4-C5-C6-N7 138°; C6-N7-C8-C9 107°; N7-C8-C9-C10 -68° | 0.00
- 2: C1-C2-O4-C5 178°; C2-O4-C5-C6 81°; O4-C5-C6-N7 128°; C6-N7-C8-C9 -109°; N7-C8-C9-C10 66° | 0.90
- 3: C1-C2-O4-C5 178°; C2-O4-C5-C6 82°; O4-C5-C6-N7 128°; C6-N7-C8-C9 -110°; N7-C8-C9-C10 66° | 0.91
- 4: C1-C2-O4-C5 178°; C2-O4-C5-C6 173°; O4-C5-C6-N7 127°; C6-N7-C8-C9 108°; N7-C8-C9-C10 -66° | 1.12
- 5: C1-C2-O4-C5 178°; C2-O4-C5-C6 81°; O4-C5-C6-N7 127°; C6-N7-C8-C9 -109°; N7-C8-C9-C10 65° | 1.16